## Bond lengths and angles (calculated, gas phase, atoms numbered as in the SMILES, hydrogens last)

### CCC[C@H](F)Br

bond	length (Å)
C1-C2	1.522
C2-C3	1.525
C3-C4	1.504
C4-F5	1.366
C4-Br6	1.945

angle	value (degrees)
C1-C2-C3	111.4
C2-C3-C4	111.9
C3-C4-F5	110.4
C3-C4-Br6	111.1
F5-C4-Br6	108.1

### CCC[C@H]([SiH3])Br

bond	length (Å)
C1-C2	1.522
C2-C3	1.522
C3-C4	1.521
C4-Si5	1.879
C4-Br6	1.969

angle	value (degrees)
C1-C2-C3	111.8
C2-C3-C4	114.7
C3-C4-Si5	114.3
C3-C4-Br6	110.6
Si5-C4-Br6	105.8

### CN(C)[C@H](Br)CC(C)(C)C

bond	length (Å)
C1-N2	1.452
N2-C3	1.452
N2-C4	1.386
C4-Br5	2.107
C4-C6	1.514
C6-C7	1.544
C7-C8	1.529
C7-C9	1.527
C7-C10	1.527

angle	value (degrees)
C1-N2-C3	111.9
C1-N2-C4	116.9
C3-N2-C4	114.2
N2-C4-Br5	111.5
N2-C4-C6	118.2
Br5-C4-C6	104.7
C4-C6-C7	115.9
C6-C7-C8	106.6
C6-C7-C9	110.8
C6-C7-C10	112.3
C8-C7-C9	109.0
C8-C7-C10	108.5
C9-C7-C10	109.5

### CN(C)[C@H](Br)CC(N)=O

bond	length (Å)
C1-N2	1.452
N2-C3	1.452
N2-C4	1.382
C4-Br5	2.110
C4-C6	1.511
C6-C7	1.518
C7-N8	1.360
C7=O9	1.214

angle	value (degrees)
C1-N2-C3	112.5
C1-N2-C4	114.3
C3-N2-C4	117.0
N2-C4-Br5	112.2
N2-C4-C6	116.4
Br5-C4-C6	104.1
C4-C6-C7	109.6
C6-C7-N8	115.8
C6-C7-O9	121.0
N8-C7-O9	123.1

### CN(C)[C@H](Br)CC1CC1

bond	length (Å)
C1-N2	1.452
N2-C3	1.451
N2-C4	1.388
C4-Br5	2.093
C4-C6	1.513
C6-C7	1.507
C7-C8	1.503
C8-C9	1.506
C9-C7	1.501

angle	value (degrees)
C1-N2-C3	112.3
C1-N2-C4	116.7
C3-N2-C4	114.3
N2-C4-Br5	112.2
N2-C4-C6	116.4
Br5-C4-C6	105.2
C4-C6-C7	111.2
C6-C7-C8	118.6
C6-C7-C9	118.8
C8-C7-C9	60.2
C7-C8-C9	59.9
C8-C9-C7	60.0

### CN(C)[C@H](Br)C[Si](C)(C)C

bond	length (Å)
C1-N2	1.452
N2-C3	1.453
N2-C4	1.391
C4-Br5	2.110
C4-C6	1.504
C6-Si7	1.894
Si7-C8	1.868
Si7-C9	1.867
Si7-C10	1.868

angle	value (degrees)
C1-N2-C3	111.9
C1-N2-C4	114.2
C3-N2-C4	116.5
N2-C4-Br5	111.4
N2-C4-C6	116.7
Br5-C4-C6	106.8
C4-C6-Si7	113.2
C6-Si7-C8	106.8
C6-Si7-C9	112.0
C6-Si7-C10	108.6
C8-Si7-C9	109.4
C8-Si7-C10	110.2
C9-Si7-C10	109.8